**Bond dissociation enthalpies, calculated (gas phase, 298.15 K, some bonds left out, machine-learned potential, ±0.6 kcal/mol)**

[N-]=[N+]=CC(=O)CC(F)F:

bond: radicals formed; bond dissociation enthalpy (kcal/mol)
C-C: [N-]=[N+]=C[C]=O + [CH2]C(F)F; 84.7
C-C: [CH2]C(=O)C=[N+]=[N-] + F[CH]F; 89.5
C-C: [CH]=[N+]=[N-] + O=[C]CC(F)F; 90.6
C-H: [N-]=[N+]=CC(=O)[CH]C(F)F + [H]; 96.8
C-H: [N-]=[N+]=CC(=O)C[C](F)F + [H]; 102.9
C-H: [N-]=[N+]=[C]C(=O)CC(F)F + [H]; 106.7
C-F: [N-]=[N+]=CC(=O)C[CH]F + [F]; 120.7

C#CC1C=CC(c2ccc(N)cc2)C=C1:

C-H: C#C[C]1C=CC(c2ccc(N)cc2)C=C1 + [H]; 67.7
C-H: C#CC1C=C[C](c2ccc(N)cc2)C=C1 + [H]; 70.8
C-C: C#CC1C=C[CH]C=C1 + Nc1cc[c]cc1; 80.1
N-H: C#CC1C=CC(c2ccc([NH])cc2)C=C1 + [H]; 90.1
C-C: [C]#C + Nc1ccc(C2C=C[CH]C=C2)cc1; 98.9
C-N: C#CC1C=CC(c2cc[c]cc2)C=C1 + [NH2]; 104.0
C-H: C#CC1C=[C]C(c2ccc(N)cc2)C=C1 + [H]; 110.3
C-H: C#CC1[C]=CC(c2ccc(N)cc2)C=C1 + [H]; 110.8
C-H: C#CC1C=CC(c2[c]cc(N)cc2)C=C1 + [H]; 112.7
C-H: C#CC1C=CC(c2c[c]c(N)cc2)C=C1 + [H]; 113.0
C-H: [C]#CC1C=CC(c2ccc(N)cc2)C=C1 + [H]; 133.1

CC(=O)NCc1onnc1C(C)C:

C-C: C[CH]c1nnoc1CNC(C)=O + [CH3]; 79.5
C-H: CC(=O)N[CH]c1onnc1C(C)C + [H]; 81.8
C-N: CC([NH])=O + [CH2]c1onnc1C(C)C; 83.1
C-H: C[C](C)c1nnoc1CNC(C)=O + [H]; 88.9
C-C: [CH3] + CC(C)c1nnoc1CN[C]=O; 89.8
C-H: [CH2]C(=O)NCc1onnc1C(C)C + [H]; 98.6
C-N: C[C]=O + CC(C)c1nnoc1C[NH]; 98.7
C-H: [CH2]C(C)c1nnoc1CNC(C)=O + [H]; 102.5
N-H: CC(=O)[N]Cc1onnc1C(C)C + [H]; 109.4
C-C: CC(=O)NCc1[c]nno1 + C[CH]C; 114.4

COC(=O)CC(=O)NCSC:

C-S: [CH2]NC(=O)CC(=O)OC + C[S]; 66.9
C-S: COC(=O)CC(=O)NC[S] + [CH3]; 74.9
C-C: [CH2]C(=O)OC + CSCN[C]=O; 84.6
C-O: [CH3] + CSCNC(=O)CC([O])=O; 90.2
C-C: CO[C]=O + [CH2]C(=O)NCSC; 90.5
C-H: COC(=O)CC(=O)N[CH]SC + [H]; 91.3
C-N: COC(=O)CC([NH])=O + [CH2]SC; 91.6
C-H: COC(=O)[CH]C(=O)NCSC + [H]; 92.8
C-H: [CH2]SCNC(=O)CC(=O)OC + [H]; 94.2
C-N: COC(=O)C[C]=O + CSC[NH]; 99.9
C-H: [CH2]OC(=O)CC(=O)NCSC + [H]; 100.1
C-O: C[O] + CSCNC(=O)C[C]=O; 101.8
N-H: COC(=O)CC(=O)[N]CSC + [H]; 108.6

FC(F)(F)CC=Cc1cccc(Br)c1:

C-C: F[C](F)F + [CH2]C=Cc1cccc(Br)c1; 81.7
C-Br: FC(F)(F)CC=Cc1c[c]ccc1 + [Br]; 82.0
C-H: FC(F)(F)[CH]C=Cc1cccc(Br)c1 + [H]; 83.5
C-C: [CH2]C(F)(F)F + [CH]=Cc1cccc(Br)c1; 103.7
C-H: FC(F)(F)CC=[C]c1cccc(Br)c1 + [H]; 104.5
C-H: FC(F)(F)C[C]=Cc1cccc(Br)c1 + [H]; 109.8
C-H: FC(F)(F)CC=Cc1[c]ccc(Br)c1 + [H]; 112.8
C-H: FC(F)(F)CC=Cc1c[c]cc(Br)c1 + [H]; 112.9
C-H: FC(F)(F)CC=Cc1[c]c(Br)ccc1 + [H]; 113.4
C-H: FC(F)(F)CC=Cc1cc[c]c(Br)c1 + [H]; 114.5
C-C: [CH]=CCC(F)(F)F + Brc1c[c]ccc1; 117.0
C-F: [F] + F[C](F)CC=Cc1cccc(Br)c1; 127.8

COOCC(=O)NCNC(C)=O:

O-O: C[O] + CC(=O)NCNC(=O)C[O]; 38.5
C-O: CO[O] + [CH2]C(=O)NCNC(C)=O; 65.0
C-O: [CH3] + CC(=O)NCNC(=O)CO[O]; 69.7
C-C: COOCC(=O)NCN[C]=O + [CH3]; 89.1
C-H: COOCC(=O)N[CH]NC(C)=O + [H]; 91.1
C-N: [CH2]NC(=O)COOC + CC([NH])=O; 92.7
C-N: COOCC([NH])=O + [CH2]NC(C)=O; 96.9
C-H: [CH2]C(=O)NCNC(=O)COOC + [H]; 98.3
C-N: COOCC(=O)NC[NH] + C[C]=O; 98.8
C-N: COOC[C]=O + CC(=O)NC[NH]; 100.9
N-H: COOCC(=O)NC[N]C(C)=O + [H]; 108.9
N-H: COOCC(=O)[N]CNC(C)=O + [H]; 110.7

C=C(CC)COC=Cc1cccs1:

C-O: [CH2]C(=C)CC + [O]C=Cc1cccs1; 39.9
C-C: [CH2]C(=C)COC=Cc1cccs1 + [CH3]; 77.2
C-H: C=C([CH]OC=Cc1cccs1)CC + [H]; 85.7
C-H: C=C([CH]C)COC=Cc1cccs1 + [H]; 87.1
C-C: C=[C]CC + [CH2]OC=Cc1cccs1; 97.1
C-C: C=[C]COC=Cc1cccs1 + [CH2]C; 101.1
C-O: C=C(CC)C[O] + [CH]=Cc1cccs1; 101.2
C-H: [CH2]CC(=C)COC=Cc1cccs1 + [H]; 101.7
C-H: C=C(CC)COC=[C]c1cccs1 + [H]; 102.2
C-H: C=C(CC)CO[C]=Cc1cccs1 + [H]; 109.2
C-H: [CH]=C(CC)COC=Cc1cccs1 + [H]; 112.1
C-H: C=C(CC)COC=Cc1c[c]cs1 + [H]; 115.2
C-H: C=C(CC)COC=Cc1[c]ccs1 + [H]; 115.5
C-H: C=C(CC)COC=Cc1cc[c]s1 + [H]; 117.4
C-C: [CH]=COCC(=C)CC + [c]1cccs1; 123.5